Acidities of CS(=O)(=O)c1oc(F)cc1S (computed, gas phase, 298.15 K, from a machine-learned potential, ±0.02 eV)

| ion formed | atom | deprotonation enthalpy (eV) |
| --- | --- | --- |
| CS(=O)(=O)c1oc(F)cc1[S-] | S | 14.062 |
| [CH2-]S(=O)(=O)c1oc(F)cc1S | C | 15.352 |